Enthalpies of isomers (calculated, gas phase, 298.15 K, machine-learned potential, ±3 kJ/mol):

**C12H7FN4O**

isomer	relative enthalpy (kJ/mol)
O=C(c1ccc2ncccc2c1)n1ncnc1F	0.0
F/C(=N\c1cnoc1)c1cccc2cnncc12	230.0
C=CC#Cn1nnc(C(=O)c2ccccc2F)n1	393.1

**C8H9NO2**

isomer	relative enthalpy (kJ/mol)
NCc1ccc(C(=O)O)cc1	0.0
CC(=O)Nc1cccc(O)c1	4.6
CC(=O)Nc1ccc(O)cc1	12.2
NC(=O)c1cccc(CO)c1	15.0
NC(=O)c1ccc(CO)cc1	15.4
CC(=O)Oc1cccc(N)c1	21.9
CC(=O)Oc1ccc(N)cc1	25.6
COc1cccc(C(N)=O)c1	38.1